Relaxed molecules, computed positions (Å). Atoms in no particular order

atom x y z
O1 1.705 -3.734 -1.528
C2 -0.703 2.024 1.569
C3 1.692 -1.369 -1.238
C4 0.453 0.300 0.140
H5 1.926 -2.254 -2.916
S6 -2.309 0.717 0.072
H7 -0.461 -0.929 -1.318
H8 1.496 -2.955 0.322
C9 -1.997 2.544 1.834
O10 1.854 -1.333 -2.629
C11 -2.962 1.927 1.092
H12 2.556 -0.916 -0.734
H13 -2.202 3.334 2.539
C14 -0.706 1.023 0.629
C15 0.454 -0.641 -0.810
H16 -4.022 2.119 1.087
H17 1.394 0.580 0.604
H18 0.201 2.369 2.047
C19 1.626 -2.806 -0.760

Bonds of each atom but hydrogen, with their lengths:
O1: C19 1.207
C2: C9 1.420, C14 1.373, H18 1.079
C3: O10 1.401, H12 1.098, C15 1.499, C19 1.516
C4: C14 1.451, C15 1.337, H17 1.086
S6: C11 1.712, C14 1.724
C9: C2 1.420, C11 1.365, H13 1.078
O10: C3 1.401, H5 0.967
C11: S6 1.712, C9 1.365, H16 1.077
C14: C2 1.373, C4 1.451, S6 1.724
C15: C3 1.499, C4 1.337, H7 1.085
C19: O1 1.207, C3 1.516, H8 1.100

Double bonds: O1=C19, C4=C15
Aromatic bonds: C2:C9, C2:C14, S6:C11, S6:C14, C9:C11

SMILES: O=C[C@@H](O)/C=C/c1cccs1

Atoms in the order of the SMILES: O1, C19, C3, O10, C15, C4, C14, C2, C9, C11, S6

atom x y z
H1 0.717 0.797 4.693
C2 0.718 1.588 3.956
C3 -0.590 -0.352 -4.226
C4 -0.353 0.660 -3.356
C5 0.948 2.910 4.434
H6 0.265 -0.819 2.856
C7 -0.160 -1.588 0.333
C8 0.276 -0.002 2.142
O9 -0.249 0.191 -2.084
C10 0.512 1.324 2.650
C11 -0.374 -1.962 -0.949
C12 0.074 -0.256 0.830
H13 -0.809 -2.546 -3.777
N14 1.136 3.980 4.841
H15 0.519 2.141 1.939
C16 -0.638 -1.539 -3.439
H17 -0.716 -0.259 -5.289
H18 -0.532 -3.015 -1.143
H19 0.087 0.565 0.126
C20 -0.425 -1.163 -2.142
H21 -0.238 1.722 -3.472
H22 -0.165 -2.375 1.078

Bonds of each atom but hydrogen, with their lengths:
C2: H1 1.081, C5 1.424, C10 1.348
C3: C4 1.355, C16 1.425, H17 1.074
C4: C3 1.355, O9 1.360, H21 1.074
C5: C2 1.424, N14 1.160
C7: C11 1.352, C12 1.441, H22 1.084
C8: H6 1.085, C10 1.439, C12 1.352
O9: C4 1.360, C20 1.367
C10: C2 1.348, C8 1.439, H15 1.083
C11: C7 1.352, H18 1.082, C20 1.437
C12: C7 1.441, C8 1.352, H19 1.082
N14: C5 1.160
C16: C3 1.425, H13 1.076, C20 1.367
C20: O9 1.367, C11 1.437, C16 1.367

Double bonds: C2=C10, C7=C11, C8=C12
Triple bond: C5#N14
Aromatic bonds: C3:C4, C3:C16, C4:O9, O9:C20, C16:C20

SMILES: N#C/C=C/C=C/C=C\c1ccco1

Atoms in the order of the SMILES: N14, C5, C2, C10, C8, C12, C7, C11, C20, C16, C3, C4, O9

atom x y z
Br1 0.695 0.059 2.902
C2 0.095 -0.284 -0.213
H3 1.784 1.723 -2.372
H4 2.139 -1.591 1.761
C5 0.292 -1.576 0.526
O6 0.985 -3.242 3.609
H7 0.855 -2.257 -0.122
C8 1.114 0.171 -1.050
C9 -0.973 -2.356 0.877
F10 0.524 4.376 -1.732
O11 -1.990 -2.442 0.244
H12 -1.338 -3.711 2.449
N13 -0.707 -3.030 2.059
F14 0.102 3.338 -3.565
C15 1.061 -1.534 1.856
H16 -1.863 0.136 0.564
C17 -0.163 2.135 -1.564
C18 -1.057 0.482 -0.065
C19 -0.270 3.447 -2.284
H20 -2.085 2.279 -0.627
C21 0.499 -2.705 2.652
C22 0.993 1.378 -1.722
C23 -1.187 1.691 -0.739
H24 2.008 -0.425 -1.180
F25 -1.513 3.933 -2.268

Bonds of each atom but hydrogen, with their lengths:
Br1: C15 1.941
C2: C5 1.501, C8 1.395, C18 1.391
C5: C2 1.501, H7 1.096, C9 1.527, C15 1.537
O6: C21 1.200
C8: C2 1.395, C22 1.387, H24 1.082
C9: C5 1.527, O11 1.201, N13 1.386
F10: C19 1.341
O11: C9 1.201
N13: C9 1.386, H12 1.007, C21 1.383
F14: C19 1.338
C15: Br1 1.941, H4 1.084, C5 1.537, C21 1.523
C17: C19 1.500, C22 1.391, C23 1.388
C18: C2 1.391, H16 1.079, C23 1.390
C19: F10 1.341, F14 1.338, C17 1.500, F25 1.335
C21: O6 1.200, N13 1.383, C15 1.523
C22: H3 1.080, C8 1.387, C17 1.391
C23: C17 1.388, C18 1.390, H20 1.079
F25: C19 1.335

Double bonds: O6=C21, C9=O11
Aromatic bonds: C2:C8, C2:C18, C8:C22, C17:C22, C17:C23, C18:C23

SMILES: O=C1NC(=O)[C@@H](c2ccc(C(F)(F)F)cc2)[C@H]1Br

Atoms in the order of the SMILES: O6, C21, N13, C9, O11, C5, C2, C18, C23, C17, C19, F10, F14, F25, C22, C8, C15, Br1

atom x y z
H1 -0.088 0.136 -0.767
H2 0.517 -1.035 1.385
C3 0.096 2.517 1.154
C4 1.912 0.564 1.038
C5 0.933 1.648 1.112
C6 -1.330 -1.934 -1.973
Br7 1.882 -0.438 -2.136
H8 2.026 -1.551 0.633
C9 -0.203 -1.982 -0.990
H10 -1.991 -2.987 -0.123
H11 -2.018 -1.169 -0.004
H12 -1.905 3.183 1.113
H13 -1.518 -0.985 -2.454
H14 -0.740 4.305 0.413
H15 2.688 0.824 0.318
H16 2.399 0.450 2.008
C17 -0.898 3.585 1.213
C18 1.270 -0.764 0.641
H19 -1.498 -2.800 -2.594
H20 -0.840 4.114 2.162
C21 0.564 -0.734 -0.701
H22 0.373 -2.897 -0.945
C23 -1.627 -2.045 -0.504

Bonds of each atom but hydrogen, with their lengths:
C3: C5 1.207, C17 1.460
C4: C5 1.463, H15 1.090, H16 1.091, C18 1.528
C5: C3 1.207, C4 1.463
C6: C9 1.496, H13 1.080, H19 1.079, C23 1.503
Br7: C21 1.971
C9: C6 1.496, C21 1.493, H22 1.082, C23 1.506
C17: C3 1.460, H12 1.089, H14 1.088, H20 1.088
C18: H2 1.093, C4 1.528, H8 1.091, C21 1.517
C21: H1 1.089, Br7 1.971, C9 1.493, C18 1.517
C23: C6 1.503, C9 1.506, H10 1.079, H11 1.082

Triple bond: C3#C5

SMILES: CC#CCC[C@@H](Br)C1CC1

Atoms in the order of the SMILES: C17, C3, C5, C4, C18, C21, Br7, C9, C6, C23

atom x y z
H1 -0.512 2.740 1.027
H2 -0.473 -1.604 -0.501
C3 0.497 0.912 0.262
H4 -3.029 -3.461 0.861
O5 1.918 -0.727 -0.932
C6 1.068 0.417 -1.034
C7 -2.069 -1.869 0.991
H8 -1.140 0.437 1.680
H9 3.148 0.975 -0.591
C10 0.009 2.344 0.138
H11 0.376 0.389 -1.869
C12 2.491 0.525 -1.325
H13 1.298 0.938 1.014
C14 -0.603 0.057 0.817
C15 -0.965 -1.134 0.338
O16 0.166 3.023 -0.845
O17 -2.305 -3.045 0.377
H18 2.820 0.576 -2.354
O19 -2.697 -1.494 1.948

Bonds of each atom but hydrogen, with their lengths:
C3: C6 1.500, C10 1.518, H13 1.099, C14 1.500
O5: C6 1.429, C12 1.432
C6: C3 1.500, O5 1.429, H11 1.085, C12 1.456
C7: C15 1.478, O17 1.347, O19 1.205
C10: H1 1.104, C3 1.518, O16 1.205
C12: O5 1.432, C6 1.456, H9 1.083, H18 1.082
C14: C3 1.500, H8 1.085, C15 1.334
C15: H2 1.080, C7 1.478, C14 1.334
O16: C10 1.205
O17: H4 0.965, C7 1.347
O19: C7 1.205

Double bonds: C7=O19, C10=O16, C14=C15

SMILES: O=C[C@@H](/C=C/C(=O)O)[C@H]1CO1

Atoms in the order of the SMILES: O16, C10, C3, C14, C15, C7, O19, O17, C6, C12, O5

atom x y z
P1 -0.217 2.419 -0.931
H2 0.038 0.135 -2.917
C3 -0.035 -0.232 -1.904
H4 1.696 -2.442 1.801
C5 -0.156 -1.783 -0.198
H6 0.683 3.981 0.674
C7 -1.912 2.701 -0.279
H8 1.689 -4.230 1.755
C9 1.532 -3.320 1.179
H10 2.172 -3.306 0.300
H11 -0.020 -2.426 -2.254
H12 0.380 2.426 1.466
H13 1.795 2.634 0.414
C14 0.749 2.900 0.556
C15 -0.129 0.609 -0.822
H16 -2.074 3.775 -0.184
O17 -0.990 -3.148 1.888
H18 -2.640 2.308 -0.987
H19 -2.067 2.228 0.690
S20 -0.190 -3.331 0.657
S21 -0.242 -0.291 0.647
C22 -0.064 -1.607 -1.552

Bonds of each atom but hydrogen, with their lengths:
P1: C7 1.838, C14 1.837, C15 1.815
C3: H2 1.080, C15 1.374, C22 1.420
C5: S20 1.769, S21 1.717, C22 1.368
C7: P1 1.838, H16 1.090, H18 1.089, H19 1.089
C9: H4 1.088, H8 1.088, H10 1.087, S20 1.799
C14: P1 1.837, H6 1.089, H12 1.090, H13 1.089
C15: P1 1.815, C3 1.374, S21 1.726
O17: S20 1.479
S20: C5 1.769, C9 1.799, O17 1.479
S21: C5 1.717, C15 1.726
C22: C3 1.420, C5 1.368, H11 1.080

Double bond: O17=S20
Aromatic bonds: C3:C15, C3:C22, C5:S21, C5:C22, C15:S21

SMILES: CP(C)c1ccc([S@@](C)=O)s1

Atoms in the order of the SMILES: C7, P1, C14, C15, C3, C22, C5, S20, C9, O17, S21